## Reaction enthalpies from bond strengths (calculated, isolated molecules, 298.15 K, bond dissociation enthalpies in kJ/mol, from a machine-learned potential, ±1.8 kJ/mol)

vinyl acetate (C=COC(C)=O) + hydrogen ([H][H]) -> acetaldehyde (CC=O) + vinyl alcohol (C=CO)
Broken: C-O in vinyl acetate (C=COC(C)=O) 318.7, H-H in hydrogen ([H][H]) 435.4
Formed: C-H in acetaldehyde (CC=O) 372.9, O-H in vinyl alcohol (C=CO) 357.9
ΔH = 754.1 - 730.8 = 23.3 kJ/mol